**Geometry of C1C[C@H]2NCCO[C@H]3OCN[C@]32C1, C9H16N2O2, calculated (gas phase, Å, at the energy minimum)**

Rotational constants (GHz): 1.147, 0.906, 0.644

29
C1C[C@H]2NCCO[C@H]3OCN[C@]32C1 C9H16N2O2
C 1.21 -2.32 -0.63
C 1.50 -1.00 -1.38
C 1.00 0.11 -0.45
N 0.58 1.29 -1.19
C 0.53 2.50 -0.37
C -0.55 2.43 0.69
O -0.22 1.52 1.73
C -0.66 0.20 1.57
O -2.07 0.15 1.48
C -2.41 -0.72 0.39
N -1.31 -0.70 -0.54
C -0.14 -0.56 0.32
C 0.46 -1.92 0.64
H 2.13 -2.86 -0.40
H 0.60 -2.98 -1.25
H 2.55 -0.87 -1.63
H 0.92 -0.96 -2.30
H 1.78 0.36 0.28
H 1.19 1.43 -1.98
H 1.49 2.70 0.13
H 0.31 3.34 -1.03
H -1.51 2.17 0.25
H -0.64 3.40 1.17
H -0.33 -0.29 2.49
H -3.33 -0.36 -0.06
H -2.55 -1.73 0.78
H -1.36 0.14 -1.12
H 1.14 -1.82 1.48
H -0.31 -2.64 0.93